Geometry (calculated, gas phase, Å, at the energy minimum)

18
C6H7N3O2
N -1.175 0.490 -1.053
C 1.072 -0.299 -0.821
H 1.627 -1.576 2.108
H 2.251 0.066 2.136
C 1.984 -0.761 1.480
H 2.870 -1.086 0.941
H 2.010 -0.586 -1.273
O -3.501 1.188 0.334
H -0.785 0.403 -3.446
H 0.822 -0.215 -3.441
N -0.271 0.033 1.104
O -2.496 0.698 2.264
C 0.900 -0.332 0.545
C -1.229 0.418 0.268
N 0.073 0.236 -2.953
C -2.536 0.814 0.932
H -1.602 0.379 2.478
C -0.013 0.132 -1.605

Structure: Cc1cc(N)nc(C(=O)O)n1

41
C11H21F3N2O3Si
H -1.122 -0.595 -0.149
C 1.448 0.138 0.397
O -1.690 -1.867 2.779
O 3.116 0.158 2.116
C -1.432 0.299 1.828
H 0.897 -1.013 2.115
H 1.086 1.100 0.772
C -3.592 -3.096 0.701
H 4.798 -0.148 0.267
C -0.876 2.087 -1.492
C 2.043 2.875 -1.642
H -1.637 1.335 -1.708
H 0.159 0.142 -3.933
H -1.181 -2.956 1.166
N 3.835 -0.146 -0.014
H 0.938 -1.925 0.614
C 0.632 -0.972 1.059
H -0.742 1.128 1.973
O -2.947 -1.930 0.814
H -0.935 2.324 -0.428
C -0.871 -0.779 0.894
H 3.044 2.614 -1.989
C -1.623 -1.992 1.409
H -0.875 -0.329 3.854
C 2.886 0.057 0.924
H 3.570 -0.109 -0.981
C 0.845 0.973 -3.758
H -1.138 2.993 -2.041
N 1.342 0.120 -1.053
H 1.740 3.795 -2.143
H 1.841 0.661 -4.074
H 2.111 3.093 -0.574
F -2.970 -3.935 -0.144
Si 0.831 1.499 -1.973
F -3.715 -3.747 1.857
C -1.675 -0.469 3.130
H 0.532 1.795 -4.402
H -2.366 0.692 1.430
F -4.802 -2.860 0.221
H 1.122 -0.796 -1.417
H -2.625 -0.213 3.594

Structure: C[Si](C)(C)N[C@@H](C[C@@H]1CCO[C@H]1OC(F)(F)F)C(N)=O

15
C7H6ClN
C 1.881 1.066 -1.637
H -0.198 1.327 -1.484
H -0.059 -1.764 2.035
N 2.201 2.712 -3.603
H -2.192 -2.231 3.046
H 2.773 0.578 -1.270
H 1.354 -0.604 0.397
C -0.929 -1.253 1.643
C 0.675 0.819 -1.091
H -1.603 0.173 0.153
C -2.100 -1.535 2.228
Cl -3.598 -0.831 1.754
C 2.049 1.976 -2.721
C -0.732 -0.337 0.547
C 0.479 -0.096 0.004

Structure: N#C/C=C/C=C/C=C\Cl